## Computed isomers (gas phase, 298.15 K)

### C11H26N2OSi (±1 kJ/mol)

| isomer | ΔH relative to the lowest isomer listed (kJ/mol) |
| --- | --- |
| CC(C)[C@@]1(N(C)[Si](C)(C)C)CN[C@H](O)C1 | 0 |
| CC(C)[C@@]1(N(C)[Si](C)(C)C)CN[C@@H](O)C1 | 2 |

### C15H19FN4O2 (±4 kJ/mol)

| isomer | ΔH relative to the lowest isomer listed (kJ/mol) |
| --- | --- |
| CCOc1ccc(N(C)C(=O)c2[nH]cc(F)c2C)c(CN)n1 | 0 |
| COc1ccncc1N(C)c1cc(F)c(N(C)O)c(CN)c1 | 256 |